Reaction energies (computed, gas phase, 298.15 K, machine-learned potential, ±0.6 kcal/mol)

reaction	ΔH (kcal/mol)
C=C(C)NCC(=O)O + water, O -> CC(C)(O)NCC(=O)O	-11.6